Electron affinities of radicals, computed (isolated molecules, 298.15 K, ±0.7 kcal/mol)

radical: anion, electron affinity (kcal/mol)
CC(C)c1cc(C(C)C=N[O])c2cncnc2c1C(C)C: CC(C)c1cc(C(C)C=N[O-])c2cncnc2c1C(C)C, 48.1
CC(C)c1cc(CCc2ccccc2)ccc1OC1=NN=C[N]1: CC(C)c1cc(CCc2ccccc2)ccc1Oc1nnc[n-]1, 77.9